Conformers, calculated (gas phase, atoms numbered as in the SMILES, hydrogens last, machine-learned potential, ±0.1 kcal/mol)

N#Cc1ccc(/C=C\C(=O)OCBr)cc1

| conformer | shape | relative energy (kcal/mol) |
| --- | --- | --- |
| 1 | C5-C6-C7-C8 -150°; C7-C8-C9-O10 -3°; C8-C9-O11-C12 179°; C9-O11-C12-Br13 -85° | 0.00 |
| 2 | C5-C6-C7-C8 -41°; C7-C8-C9-O10 152°; C8-C9-O11-C12 179°; C9-O11-C12-Br13 -84° | 0.05 |
| 3 | C5-C6-C7-C8 146°; C7-C8-C9-O10 2°; C8-C9-O11-C12 178°; C9-O11-C12-Br13 -176° | 2.20 |
| 4 | C5-C6-C7-C8 148°; C7-C8-C9-O10 -2°; C8-C9-O11-C12 179°; C9-O11-C12-Br13 172° | 2.23 |
| 5 | C5-C6-C7-C8 94°; C7-C8-C9-O10 178°; C8-C9-O11-C12 180°; C9-O11-C12-Br13 -180° | 3.17 |

CCOc1cccc(C(=O)OC)c1

| conformer | shape | relative energy (kcal/mol) |
| --- | --- | --- |
| 1 | C1-C2-O3-C4 179°; C2-O3-C4-C5 -179°; C7-C8-C9-O10 180°; C8-C9-O11-C12 -180° | 0.00 |
| 2 | C1-C2-O3-C4 -180°; C2-O3-C4-C5 180°; C7-C8-C9-O10 1°; C8-C9-O11-C12 -180° | 0.36 |
| 3 | C1-C2-O3-C4 180°; C2-O3-C4-C5 0°; C7-C8-C9-O10 0°; C8-C9-O11-C12 180° | 0.69 |
| 4 | C1-C2-O3-C4 -180°; C2-O3-C4-C5 0°; C7-C8-C9-O10 179°; C8-C9-O11-C12 180° | 0.76 |

CC/C=C/C=N\CF

| conformer | shape | relative energy (kcal/mol) |
| --- | --- | --- |
| 1 | C1-C2-C3-C4 120°; C3-C4-C5-N6 -180°; C5-N6-C7-F8 0° | 0.00 |
| 2 | C1-C2-C3-C4 0°; C3-C4-C5-N6 -180°; C5-N6-C7-F8 -180° | 0.67 |
| 3 | C1-C2-C3-C4 119°; C3-C4-C5-N6 180°; C5-N6-C7-F8 180° | 0.80 |
| 4 | C1-C2-C3-C4 121°; C3-C4-C5-N6 30°; C5-N6-C7-F8 158° | 3.71 |
| 5 | C1-C2-C3-C4 -118°; C3-C4-C5-N6 30°; C5-N6-C7-F8 157° | 3.75 |

CC/C=C\C=N/CF

| conformer | shape | relative energy (kcal/mol) |
| --- | --- | --- |
| 1 | C1-C2-C3-C4 -116°; C3-C4-C5-N6 179°; C5-N6-C7-F8 1° | 0.00 |
| 2 | C1-C2-C3-C4 123°; C3-C4-C5-N6 178°; C5-N6-C7-F8 -1° | 0.02 |
| 3 | C1-C2-C3-C4 113°; C3-C4-C5-N6 180°; C5-N6-C7-F8 179° | 0.24 |